Proton affinities (calculated, isolated molecules, 298.15 K, ±2 kJ/mol)

CC(=O)CCC=C=CC1CO1

ion formed: atom | proton affinity (kJ/mol)
- CC(=O)CCC=C=CC1C[OH+]1: O | 896
- CC(=[OH+])CCC=C=CC1CO1: O | 894

N#CCC=CC1CC1O

- [NH+]#CCC=CC1CC1O: N | 807
- N#CCC=CC1CC1[OH2+]: O | 787

CS(=O)(=O)C=NO

- CS(=O)(=O)C=[NH+]O: N | 794
- CS(=O)(=[OH+])C=NO: O | 788

C=CCNC=CC1CCC1

- C=CC[NH2+]C=CC1CCC1: N | 924